Conformers (computed, isolated molecules, atoms numbered as in the SMILES, hydrogens last, ±0.4 kJ/mol)

**C=C/C=C(/CC)C(N)=O**

conformer,shape,relative energy (kJ/mol)
1,C1-C2-C3-C4 -177°; C3-C4-C5-C6 -118°; C3-C4-C7-N8 48°; C4-C7-N8-H19 172°,0.0
2,C1-C2-C3-C4 178°; C3-C4-C5-C6 0°; C3-C4-C7-N8 -51°; C4-C7-N8-H19 -173°,2.3
3,C1-C2-C3-C4 -177°; C3-C4-C5-C6 94°; C3-C4-C7-N8 47°; C4-C7-N8-H19 171°,3.2

**C=C/C=C(\CC)C(N)=O**

conformer,shape,relative energy (kJ/mol)
1,C1-C2-C3-C4 -179°; C3-C4-C5-C6 -104°; C3-C4-C7-N8 26°; C4-C7-N8-H19 173°,0.0
2,C1-C2-C3-C4 -178°; C3-C4-C5-C6 85°; C3-C4-C7-N8 25°; C4-C7-N8-H19 172°,0.2
3,C1-C2-C3-C4 -179°; C3-C4-C5-C6 91°; C3-C4-C7-N8 -174°; C4-C7-N8-H19 15°,3.1
4,C1-C2-C3-C4 180°; C3-C4-C5-C6 98°; C3-C4-C7-N8 -179°; C4-C7-N8-H19 -10°,3.3

**c1ccc(NCc2cnccn2)cc1**

conformer,shape,relative energy (kJ/mol)
1,C3-C4-N5-C6 21°; C4-N5-C6-C7 166°; N5-C6-C7-C8 156°,0.0
2,C3-C4-N5-C6 17°; C4-N5-C6-C7 -83°; N5-C6-C7-C8 -12°,0.7
3,C3-C4-N5-C6 -156°; C4-N5-C6-C7 62°; N5-C6-C7-C8 -126°,1.8

**CC(=O)[C@@H]1CNC[C@@H]1N(C)C**

conformer,shape,relative energy (kJ/mol)
1,C1-C2-C4-C5 54°; C7-C8-N9-C10 59°,0.0
2,C1-C2-C4-C5 48°; C7-C8-N9-C10 48°,4.9
3,C1-C2-C4-C5 -168°; C7-C8-N9-C10 -53°,5.5
4,C1-C2-C4-C5 27°; C7-C8-N9-C10 24°,16.1

**C=C[C@@H](S/C=C\F)C(=C)C**

conformer,shape,relative energy (kJ/mol)
1,C1-C2-C3-S4 -1°; C2-C3-S4-C5 72°; C3-S4-C5-C6 -168°; C2-C3-C8-C9 -21°,0.0
2,C1-C2-C3-S4 115°; C2-C3-S4-C5 177°; C3-S4-C5-C6 172°; C2-C3-C8-C9 125°,0.5
3,C1-C2-C3-S4 -4°; C2-C3-S4-C5 -177°; C3-S4-C5-C6 177°; C2-C3-C8-C9 118°,1.7
4,C1-C2-C3-S4 118°; C2-C3-S4-C5 -60°; C3-S4-C5-C6 -161°; C2-C3-C8-C9 128°,1.7
5,C1-C2-C3-S4 -138°; C2-C3-S4-C5 48°; C3-S4-C5-C6 164°; C2-C3-C8-C9 107°,4.7

**CO[C@@H]1CC[C@@H]([SiH3])C1**

conformer,shape,relative energy (kJ/mol)
1,C1-O2-C3-C4 -173°,0.0
2,C1-O2-C3-C4 -76°,0.1
3,C1-O2-C3-C4 -172°,3.8
4,C1-O2-C3-C4 69°,11.7
5,C1-O2-C3-C4 53°,13.9